**Calculated tautomers (gas phase, 298.15 K, ±1.5 kJ/mol)**

tautomer A	tautomer B	ΔH (A to B) (kJ/mol)	ΔG (A to B) (kJ/mol)
C#CC=C(N)C(O)O	C#CCC(N)C(=O)O	-68	-66
C#CCC(=N)C(O)O	C#CCC(N)C(=O)O	-78	-75
C#CCC(N)=C(O)O	C#CCC(N)C(=O)O	-87	-85
CCC(O)=NCC(C)C	CCC(=O)NCC(C)C	-57	-59
CC=C(O)NCC(C)C	CCC(=O)NCC(C)C	-106	-105
O=C=NC=CO	O=C=NCC=O	-18	-18